# Heats of reaction (computed, isolated molecules, 298.15 K, ±0.03 eV)

| reaction | reaction enthalpy (eV) | ΔG (eV) | log10 K |
| --- | --- | --- | --- |
| C=CC=C=CCC(C)(C)C + C=CC=C -> C=CC1CC=CCC1=CCC(C)(C)C | -2.031 | -1.356 | 22.9 |
| C=CC=C=CCC(C)(C)C + BrBr -> C=CC=C(Br)C(Br)CC(C)(C)C | -1.620 | -1.091 | 18.4 |
| C=CC=C=CCCN + ClCl -> C=CC=C=CCC(N)Cl + Cl | -1.572 | -1.536 | 26.0 |
| C=CC=C=CCCN + O -> NCCC=C=CCCO | -0.268 | 0.223 | -3.8 |